## Computed electron affinities of radicals (isolated molecules, 298.15 K, from a machine-learned potential, ±0.6 kcal/mol)

radical: anion, electron affinity (kcal/mol)
- [NH]c1ccc(CN=Cc2ccc(Cl)cc2)cc1: [NH-]c1ccc(CN=Cc2ccc(Cl)cc2)cc1, 44.7
- O=C(O)[CH]CN=Cc1ccncc1: O=C(O)[CH-]CN=Cc1ccncc1, 51.8
- O=C(O)[CH]CN=Cc1ccc(C(F)(F)F)cc1: O=C(O)[CH-]CN=Cc1ccc(C(F)(F)F)cc1, 52.7
- O=C(O)[CH]CN=Cc1ccc([N+](=O)[O-])cc1: O=C(O)[CH-]CN=Cc1ccc([N+](=O)[O-])cc1, 55.6
- O=C(O)[CH]C=NCc1ccccc1: O=C(O)[CH-]C=NCc1ccccc1, 62.2
- O=C(O)[CH]C=NCCO: O=C(O)[CH-]C=NCCO, 64.4
- [O]C(=O)CCN=Cc1ccncc1: O=C([O-])CCN=Cc1ccncc1, 85.4
- [O]C(=O)CCN=Cc1ccc(C(F)(F)F)cc1: O=C([O-])CCN=Cc1ccc(C(F)(F)F)cc1, 86.0
- [O]C(=O)CCN=Cc1ccc([N+](=O)[O-])cc1: O=C([O-])CCN=Cc1ccc([N+](=O)[O-])cc1, 88.2
- [O]C(=O)CC=NCCO: O=C([O-])CC=NCCO, 88.3
- [O]C(=O)CC=NCc1ccccc1: O=C([O-])CC=NCc1ccccc1, 88.4
- [O]C(=O)CC=NCBr: O=C([O-])CC=NCBr, 90.6
- [O]C(=O)C=NCC1CO1: O=C([O-])C=NCC1CO1, 91.8